**Effects of one substituent, calculated (isolated molecules, 298.15 K, ±0.02 eV)**

**Bond dissociation enthalpy**

substituent,molecule,product,bond dissociation enthalpy (eV)
carboxy,N#CC(=O)C(=O)C(=O)O,N#C[C]=O + O=[C]C(=O)O,2.921
methylthio,CSC(=O)C(=O)C#N,CS[C]=O + N#C[C]=O,3.087
cyanomethyl,N#CCC(=O)C(=O)C#N,N#CC[C]=O + N#C[C]=O,3.134
2-furyl,N#CC(=O)C(=O)c1ccco1,N#C[C]=O + O=[C]c1ccco1,3.209
trifluoromethoxy,N#CC(=O)C(=O)OC(F)(F)F,N#C[C]=O + O=[C]OC(F)(F)F,3.272

**Deprotonation enthalpy**

substituent,molecule,product,deprotonation enthalpy (eV)
carboxy,C=C(C)C(=O)CCC(=O)C(=O)O,C=C(C)C(=O)C[CH-]C(=O)C(=O)O,14.382
chloro,C=C(C)C(=O)CCC(=O)Cl,C=C(C)C(=O)C[CH-]C(=O)Cl,14.873
H,C=C(C)C(=O)CCC=O,C=C(C)C(=O)C[CH-]C=O,15.304
4-aminophenyl,C=C(C)C(=O)CCC(=O)c1ccc(N)cc1,C=C(C)C(=O)C[CH-]C(=O)c1ccc(N)cc1,15.327
4-methoxyphenyl,C=C(C)C(=O)CCC(=O)c1ccc(OC)cc1,C=C(C)C(=O)C[CH-]C(=O)c1ccc(OC)cc1,15.587